# Computed enthalpies of isomers of C7H16O2 (gas phase, 298.15 K, ±1.7 kJ/mol)

| isomer | relative enthalpy (kJ/mol) |
| --- | --- |
| CC(C)[C@@H](O)CCCO | 0 |
| CO[C@@H](O)CC(C)(C)C | 8 |
| C[C@@H](CC(C)(C)C)OO | 223 |